Bonds broken and formed (computed, gas phase, 298.15 K, bond dissociation enthalpies in kcal/mol, from a machine-learned potential, ±0.5 kcal/mol):

OCCCC(F)F + chloromethane (CCl) -> methane (C) + OCCC(Cl)C(F)F: ΔH -4.2 kcal/mol
  broken: H-C in OCCCC(F)F 100.6, C-Cl in chloromethane (CCl) 83.6
  formed: H-C in methane (C) 104.7, C-Cl in OCCC(Cl)C(F)F 83.7